**Conformers, computed (isolated molecules, atoms numbered as in the SMILES, hydrogens last, ±0.4 kJ/mol)**

COC(=O)N1C[C@@H](C(F)(F)F)CC[C@@H]1C(F)F:

{"conformer": "1", "shape": "C1-O2-C3-O4 2°; O2-C3-N5-C6 -7°; C6-C7-C8-F9 60°; C13-C14-C15-F16 59°", "delta_e_kj_per_mol": 0.0}
{"conformer": "2", "shape": "C1-O2-C3-O4 -2°; O2-C3-N5-C6 175°; C6-C7-C8-F9 60°; C13-C14-C15-F16 60°", "delta_e_kj_per_mol": 2.4}
{"conformer": "3", "shape": "C1-O2-C3-O4 2°; O2-C3-N5-C6 -24°; C6-C7-C8-F9 61°; C13-C14-C15-F16 -177°", "delta_e_kj_per_mol": 3.7}
{"conformer": "4", "shape": "C1-O2-C3-O4 -2°; O2-C3-N5-C6 6°; C6-C7-C8-F9 60°; C13-C14-C15-F16 59°", "delta_e_kj_per_mol": 5.4}
{"conformer": "5", "shape": "C1-O2-C3-O4 0°; O2-C3-N5-C6 -175°; C6-C7-C8-F9 -60°; C13-C14-C15-F16 61°", "delta_e_kj_per_mol": 9.2}

COC(=O)N1C[C@@H](C(F)(F)F)CC[C@H]1C(F)F:

{"conformer": "1", "shape": "C1-O2-C3-O4 -1°; O2-C3-N5-C6 11°; C6-C7-C8-F9 -177°; C13-C14-C15-F16 -58°", "delta_e_kj_per_mol": 0.0}
{"conformer": "2", "shape": "C1-O2-C3-O4 2°; O2-C3-N5-C6 -172°; C6-C7-C8-F9 -58°; C13-C14-C15-F16 -60°", "delta_e_kj_per_mol": 2.7}
{"conformer": "3", "shape": "C1-O2-C3-O4 -2°; O2-C3-N5-C6 -177°; C6-C7-C8-F9 -178°; C13-C14-C15-F16 180°", "delta_e_kj_per_mol": 5.7}
{"conformer": "4", "shape": "C1-O2-C3-O4 0°; O2-C3-N5-C6 0°; C6-C7-C8-F9 -178°; C13-C14-C15-F16 177°", "delta_e_kj_per_mol": 6.6}

CCO[C@@H]1C[C@H](OC(=O)c2csnn2)C[C@H](SCN)N1:

{"conformer": "1", "shape": "C1-C2-O3-C4 -71°; C2-O3-C4-C5 -147°; C5-C6-O7-C8 83°; C6-O7-C8-O9 0°; O7-C8-C10-C11 0°; O3 on C4 equatorial; O7 on C6 equatorial; S17 on C16 equatorial", "delta_e_kj_per_mol": 0.0}
{"conformer": "2", "shape": "C1-C2-O3-C4 169°; C2-O3-C4-C5 -170°; C5-C6-O7-C8 84°; C6-O7-C8-O9 0°; O7-C8-C10-C11 1°; O3 on C4 equatorial; O7 on C6 equatorial; S17 on C16 equatorial", "delta_e_kj_per_mol": 2.7}
{"conformer": "3", "shape": "C1-C2-O3-C4 84°; C2-O3-C4-C5 -164°; C5-C6-O7-C8 83°; C6-O7-C8-O9 1°; O7-C8-C10-C11 2°; O3 on C4 equatorial; O7 on C6 equatorial; S17 on C16 equatorial", "delta_e_kj_per_mol": 3.4}
{"conformer": "4", "shape": "C1-C2-O3-C4 -82°; C2-O3-C4-C5 -94°; C5-C6-O7-C8 82°; C6-O7-C8-O9 0°; O7-C8-C10-C11 -179°; O3 on C4 equatorial; O7 on C6 equatorial; S17 on C16 equatorial", "delta_e_kj_per_mol": 3.6}
{"conformer": "5", "shape": "C1-C2-O3-C4 -179°; C2-O3-C4-C5 -167°; C5-C6-O7-C8 157°; C6-O7-C8-O9 0°; O7-C8-C10-C11 1°; O3 on C4 equatorial; O7 on C6 equatorial; S17 on C16 equatorial", "delta_e_kj_per_mol": 4.8}

COC(=O)BCN(C)C:

{"conformer": "1", "shape": "C1-O2-C3-O4 -1°; O2-C3-B5-C6 -94°; C3-B5-C6-N7 24°; B5-C6-N7-C8 -165°", "delta_e_kj_per_mol": 0.0}
{"conformer": "2", "shape": "C1-O2-C3-O4 0°; O2-C3-B5-C6 99°; C3-B5-C6-N7 179°; B5-C6-N7-C8 67°", "delta_e_kj_per_mol": 1.7}
{"conformer": "3", "shape": "C1-O2-C3-O4 0°; O2-C3-B5-C6 171°; C3-B5-C6-N7 179°; B5-C6-N7-C8 172°", "delta_e_kj_per_mol": 11.7}
{"conformer": "4", "shape": "C1-O2-C3-O4 0°; O2-C3-B5-C6 0°; C3-B5-C6-N7 180°; B5-C6-N7-C8 -62°", "delta_e_kj_per_mol": 21.4}

N[C@@H](c1nnon1)C(F)(F)F:

{"conformer": "1", "shape": "H12-N1-C2-C3 -61°; N1-C2-C3-N4 43°; N1-C2-C8-F9 59°", "delta_e_kj_per_mol": 0.0}
{"conformer": "2", "shape": "H12-N1-C2-C3 70°; N1-C2-C3-N4 47°; N1-C2-C8-F9 -176°", "delta_e_kj_per_mol": 4.0}
{"conformer": "3", "shape": "H12-N1-C2-C3 176°; N1-C2-C3-N4 53°; N1-C2-C8-F9 59°", "delta_e_kj_per_mol": 12.1}

14
N[C@@H](c1nnon1)C(F)(F)F conformer 1, 0.0 kJ/mol
N -0.487 -0.806 1.475
C 0.406 -0.385 0.421
C -0.323 -0.406 -0.881
N -1.610 0.070 -1.032
N -1.931 -0.098 -2.232
O -0.853 -0.689 -2.886
N 0.149 -0.871 -1.995
C 1.024 0.994 0.655
F 1.720 0.992 1.797
F 1.856 1.331 -0.329
F 0.093 1.944 0.751
H -1.278 -0.178 1.546
H -0.008 -0.820 2.364
H 1.242 -1.078 0.347

14
N[C@@H](c1nnon1)C(F)(F)F conformer 2, 4.0 kJ/mol
N 1.057 1.088 0.949
C 0.195 -0.044 0.699
C -0.857 0.192 -0.343
N -0.601 0.784 -1.565
N -1.691 0.866 -2.177
O -2.685 0.332 -1.360
N -2.117 -0.082 -0.203
C 1.060 -1.240 0.313
F 0.296 -2.285 -0.017
F 1.838 -0.957 -0.734
F 1.842 -1.608 1.320
H 0.550 1.825 1.417
H 1.426 1.457 0.083
H -0.312 -0.330 1.619

14
N[C@@H](c1nnon1)C(F)(F)F conformer 3, 12.1 kJ/mol
N -1.167 -0.914 -0.875
C -0.014 -0.636 -0.043
C 0.586 0.679 -0.414
N -0.101 1.876 -0.495
N 0.719 2.752 -0.850
O 1.968 2.137 -1.014
N 1.836 0.825 -0.731
C -0.451 -0.637 1.417
F -0.983 -1.828 1.720
F 0.603 -0.449 2.215
F -1.350 0.294 1.696
H -1.531 -1.836 -0.673
H -0.910 -0.891 -1.852
H 0.794 -1.372 -0.099

C1CN[C@@H]2O[C@@H](CCc3nn[nH]n3)CC[C@@H]2C1:

{"conformer": "1", "shape": "O5-C6-C7-C8 -61°; C6-C7-C8-C9 67°; C7-C8-C9-N10 53°", "delta_e_kj_per_mol": 0.0}
{"conformer": "2", "shape": "O5-C6-C7-C8 -61°; C6-C7-C8-C9 -66°; C7-C8-C9-N10 -23°; O5 on C4 equatorial; C15 on C16 axial; N3 on C4 axial; C7 on C6 equatorial; C17 on C16 equatorial", "delta_e_kj_per_mol": 1.8}
{"conformer": "3", "shape": "O5-C6-C7-C8 -58°; C6-C7-C8-C9 -175°; C7-C8-C9-N10 80°; O5 on C4 equatorial; C15 on C16 axial; N3 on C4 axial; C7 on C6 equatorial; C17 on C16 equatorial", "delta_e_kj_per_mol": 3.5}
{"conformer": "4", "shape": "O5-C6-C7-C8 -66°; C6-C7-C8-C9 -76°; C7-C8-C9-N10 67°; O5 on C4 equatorial; C15 on C16 axial; N3 on C4 axial; C7 on C6 equatorial; C17 on C16 equatorial", "delta_e_kj_per_mol": 3.6}
{"conformer": "5", "shape": "O5-C6-C7-C8 180°; C6-C7-C8-C9 60°; C7-C8-C9-N10 85°; O5 on C4 equatorial; C15 on C16 axial; N3 on C4 axial; C7 on C6 equatorial; C17 on C16 equatorial", "delta_e_kj_per_mol": 7.6}